## Computed conformers (isolated molecules, atoms numbered as in the SMILES, hydrogens last, ±0.4 kJ/mol)

### CN(c1nnon1)[C@H]1[C@H]2SCN[C@H]2C[C@@H]1OC(F)(F)F

| conformer | shape | ΔE (kJ/mol) |
| --- | --- | --- |
| 1 | C1-N2-C3-N4 -8°; C1-N2-C8-C9 -98°; C14-C15-O16-C17 84°; C15-O16-C17-F18 -58° | 0.00 |
| 2 | C1-N2-C3-N4 13°; C1-N2-C8-C9 84°; C14-C15-O16-C17 160°; C15-O16-C17-F18 69°; hydrogen bond N12-H···N7 2.16 Å | 1.59 |
| 3 | C1-N2-C3-N4 -172°; C1-N2-C8-C9 87°; C14-C15-O16-C17 156°; C15-O16-C17-F18 -171°; hydrogen bond N12-H···N4 2.23 Å | 3.52 |
| 4 | C1-N2-C3-N4 175°; C1-N2-C8-C9 -86°; C14-C15-O16-C17 96°; C15-O16-C17-F18 -176° | 12.76 |

### CN(c1nnon1)[C@H]1[C@H]2SCN[C@@H]2C[C@@H]1OC(F)(F)F

| conformer | shape | ΔE (kJ/mol) |
| --- | --- | --- |
| 1 | C1-N2-C3-N4 19°; C1-N2-C8-C9 83°; C14-C15-O16-C17 95°; C15-O16-C17-F18 -56° | 0.00 |
| 2 | C1-N2-C3-N4 -176°; C1-N2-C8-C9 86°; C14-C15-O16-C17 88°; C15-O16-C17-F18 -59° | 0.35 |
| 3 | C1-N2-C3-N4 -25°; C1-N2-C8-C9 -62°; C14-C15-O16-C17 154°; C15-O16-C17-F18 -62° | 0.74 |
| 4 | C1-N2-C3-N4 171°; C1-N2-C8-C9 -61°; C14-C15-O16-C17 88°; C15-O16-C17-F18 62° | 1.37 |
| 5 | C1-N2-C3-N4 172°; C1-N2-C8-C9 -58°; C14-C15-O16-C17 -44°; C15-O16-C17-F18 78° | 12.09 |

### CN(c1nnon1)[C@H]1[C@@H]2SCN[C@H]2C[C@H]1OC(F)(F)F

| conformer | shape | ΔE (kJ/mol) |
| --- | --- | --- |
| 1 | C1-N2-C3-N4 17°; C1-N2-C8-C9 -28°; C14-C15-O16-C17 -92°; C15-O16-C17-F18 -65° | 0.00 |
| 2 | C1-N2-C3-N4 -173°; C1-N2-C8-C9 -27°; C14-C15-O16-C17 -97°; C15-O16-C17-F18 176° | 0.74 |
| 3 | C1-N2-C3-N4 -179°; C1-N2-C8-C9 -26°; C14-C15-O16-C17 -96°; C15-O16-C17-F18 -65° | 6.03 |
| 4 | C1-N2-C3-N4 -177°; C1-N2-C8-C9 112°; C14-C15-O16-C17 -141°; C15-O16-C17-F18 -53° | 13.22 |

### CN(c1nnon1)[C@H]1C[C@H](Cl)[C@H]1O[C@@H]1CCCSC1

| conformer | shape | ΔE (kJ/mol) |
| --- | --- | --- |
| 1 | C1-N2-C3-N4 -168°; C1-N2-C8-C9 -18°; C10-C12-O13-C14 -105°; C12-O13-C14-C15 -169°; O13 on C14 equatorial | 0.00 |
| 2 | C1-N2-C3-N4 -169°; C1-N2-C8-C9 -17°; C10-C12-O13-C14 -93°; C12-O13-C14-C15 -84°; O13 on C14 equatorial | 0.14 |
| 3 | C1-N2-C3-N4 -3°; C1-N2-C8-C9 171°; C10-C12-O13-C14 -81°; C12-O13-C14-C15 -161°; O13 on C14 axial | 0.63 |
| 4 | C1-N2-C3-N4 -174°; C1-N2-C8-C9 -20°; C10-C12-O13-C14 -157°; C12-O13-C14-C15 -151°; O13 on C14 equatorial | 2.08 |
| 5 | C1-N2-C3-N4 -34°; C1-N2-C8-C9 53°; C10-C12-O13-C14 -91°; C12-O13-C14-C15 -85°; O13 on C14 equatorial | 2.42 |

### CN(c1nnon1)[C@H]1C[C@H](Cl)[C@@H]1O[C@H]1CCCSC1

| conformer | shape | ΔE (kJ/mol) |
| --- | --- | --- |
| 1 | C1-N2-C3-N4 34°; C1-N2-C8-C9 -159°; C10-C12-O13-C14 92°; C12-O13-C14-C15 166°; O13 on C14 equatorial | 0.00 |
| 2 | C1-N2-C3-N4 176°; C1-N2-C8-C9 -44°; C10-C12-O13-C14 178°; C12-O13-C14-C15 97°; O13 on C14 equatorial | 8.24 |
| 3 | C1-N2-C3-N4 -26°; C1-N2-C8-C9 -73°; C10-C12-O13-C14 -87°; C12-O13-C14-C15 150°; O13 on C14 equatorial | 9.91 |
| 4 | C1-N2-C3-N4 28°; C1-N2-C8-C9 -152°; C10-C12-O13-C14 -73°; C12-O13-C14-C15 133°; O13 on C14 equatorial | 13.33 |
| 5 | C1-N2-C3-N4 -177°; C1-N2-C8-C9 -70°; C10-C12-O13-C14 -91°; C12-O13-C14-C15 150°; O13 on C14 axial | 16.26 |

### CN(c1nnon1)[C@H]1C[C@@H](Cl)[C@H]1O[C@H]1CCCSC1

| conformer | shape | ΔE (kJ/mol) |
| --- | --- | --- |
| 1 | C1-N2-C3-N4 22°; C1-N2-C8-C9 -19°; C10-C12-O13-C14 -102°; C12-O13-C14-C15 154°; O13 on C14 equatorial | 0.00 |
| 2 | C1-N2-C3-N4 -167°; C1-N2-C8-C9 -17°; C10-C12-O13-C14 -124°; C12-O13-C14-C15 92°; O13 on C14 axial | 11.18 |
| 3 | C1-N2-C3-N4 -25°; C1-N2-C8-C9 29°; C10-C12-O13-C14 -172°; C12-O13-C14-C15 97°; O13 on C14 equatorial | 12.67 |
| 4 | C1-N2-C3-N4 37°; C1-N2-C8-C9 -153°; C10-C12-O13-C14 -68°; C12-O13-C14-C15 155°; O13 on C14 equatorial | 21.37 |